# Effects of one substituent (computed, gas phase, 298.15 K, ±0.6 kcal/mol)

## Bond dissociation enthalpy

substituent: molecule; product; bond dissociation enthalpy (kcal/mol)
- methyl: CCC(=O)Nc1cccc([N+](=O)[O-])c1; CCC(=O)Nc1[c]c([N+](=O)[O-])ccc1 + [H]; 115.9
- H: CC(=O)Nc1cccc([N+](=O)[O-])c1; CC(=O)Nc1[c]c([N+](=O)[O-])ccc1 + [H]; 115.9
- isopropyl: CC(C)CC(=O)Nc1cccc([N+](=O)[O-])c1; CC(C)CC(=O)Nc1[c]c([N+](=O)[O-])ccc1 + [H]; 115.9
- ethyl: CCCC(=O)Nc1cccc([N+](=O)[O-])c1; CCCC(=O)Nc1[c]c([N+](=O)[O-])ccc1 + [H]; 115.9
- cyclopropyl: O=C(CC1CC1)Nc1cccc([N+](=O)[O-])c1; O=C(CC1CC1)Nc1[c]c([N+](=O)[O-])ccc1 + [H]; 115.9
- hydroxymethyl: O=C(CCO)Nc1cccc([N+](=O)[O-])c1; O=C(CCO)Nc1[c]c([N+](=O)[O-])ccc1 + [H]; 116.0
- dimethylamino: CN(C)CC(=O)Nc1cccc([N+](=O)[O-])c1; CN(C)CC(=O)Nc1[c]c([N+](=O)[O-])ccc1 + [H]; 116.1
- amino: NCC(=O)Nc1cccc([N+](=O)[O-])c1; NCC(=O)Nc1[c]c([N+](=O)[O-])ccc1 + [H]; 116.1
- ethynyl: C#CCC(=O)Nc1cccc([N+](=O)[O-])c1; C#CCC(=O)Nc1[c]c([N+](=O)[O-])ccc1 + [H]; 116.2
- methoxy: COCC(=O)Nc1cccc([N+](=O)[O-])c1; COCC(=O)Nc1[c]c([N+](=O)[O-])ccc1 + [H]; 116.2
- hydroxy: O=C(CO)Nc1cccc([N+](=O)[O-])c1; O=C(CO)Nc1[c]c([N+](=O)[O-])ccc1 + [H]; 116.2
- methylsulfonyl: CS(=O)(=O)CC(=O)Nc1cccc([N+](=O)[O-])c1; CS(=O)(=O)CC(=O)Nc1[c]c([N+](=O)[O-])ccc1 + [H]; 116.2
- trifluoromethyl: O=C(CC(F)(F)F)Nc1cccc([N+](=O)[O-])c1; O=C(CC(F)(F)F)Nc1[c]c([N+](=O)[O-])ccc1 + [H]; 116.2
- acetamido: CC(=O)NCC(=O)Nc1cccc([N+](=O)[O-])c1; CC(=O)NCC(=O)Nc1[c]c([N+](=O)[O-])ccc1 + [H]; 116.2
- fluoro: O=C(CF)Nc1cccc([N+](=O)[O-])c1; O=C(CF)Nc1[c]c([N+](=O)[O-])ccc1 + [H]; 116.2
- chloro: O=C(CCl)Nc1cccc([N+](=O)[O-])c1; O=C(CCl)Nc1[c]c([N+](=O)[O-])ccc1 + [H]; 116.3
- formyl: O=CCC(=O)Nc1cccc([N+](=O)[O-])c1; O=CCC(=O)Nc1[c]c([N+](=O)[O-])ccc1 + [H]; 116.4
- acetyl: CC(=O)CC(=O)Nc1cccc([N+](=O)[O-])c1; CC(=O)CC(=O)Nc1[c]c([N+](=O)[O-])ccc1 + [H]; 116.4
- cyano: N#CCC(=O)Nc1cccc([N+](=O)[O-])c1; N#CCC(=O)Nc1[c]c([N+](=O)[O-])ccc1 + [H]; 116.5
- nitro: O=C(C[N+](=O)[O-])Nc1cccc([N+](=O)[O-])c1; O=C(C[N+](=O)[O-])Nc1[c]c([N+](=O)[O-])ccc1 + [H]; 116.5

- dimethylamino: CN(C)c1c[nH]c2cc(C=O)ccc12; CN(C)c1[c][nH]c2cc(C=O)ccc12 + [H]; 110.0
- amino: Nc1c[nH]c2cc(C=O)ccc12; Nc1[c][nH]c2cc(C=O)ccc12 + [H]; 111.1
- methylthio: CSc1c[nH]c2cc(C=O)ccc12; CSc1[c][nH]c2cc(C=O)ccc12 + [H]; 117.7
- tert-butyl: CC(C)(C)c1c[nH]c2cc(C=O)ccc12; CC(C)(C)c1[c][nH]c2cc(C=O)ccc12 + [H]; 118.6
- acetyl: CC(=O)c1c[nH]c2cc(C=O)ccc12; CC(=O)c1[c][nH]c2cc(C=O)ccc12 + [H]; 118.8
- isopropyl: CC(C)c1c[nH]c2cc(C=O)ccc12; CC(C)c1[c][nH]c2cc(C=O)ccc12 + [H]; 118.8
- ethyl: CCc1c[nH]c2cc(C=O)ccc12; CCc1[c][nH]c2cc(C=O)ccc12 + [H]; 119.0
- vinyl: C=Cc1c[nH]c2cc(C=O)ccc12; C=Cc1[c][nH]c2cc(C=O)ccc12 + [H]; 119.0
- methyl: Cc1c[nH]c2cc(C=O)ccc12; Cc1[c][nH]c2cc(C=O)ccc12 + [H]; 119.2
- cyclopropyl: O=Cc1ccc2c(C3CC3)c[nH]c2c1; O=Cc1ccc2c(C3CC3)[c][nH]c2c1 + [H]; 119.2
- hydroxymethyl: O=Cc1ccc2c(CO)c[nH]c2c1; O=Cc1ccc2c(CO)[c][nH]c2c1 + [H]; 119.2
- acetoxy: CC(=O)Oc1c[nH]c2cc(C=O)ccc12; CC(=O)Oc1[c][nH]c2cc(C=O)ccc12 + [H]; 120.0
- ethynyl: C#Cc1c[nH]c2cc(C=O)ccc12; C#Cc1[c][nH]c2cc(C=O)ccc12 + [H]; 120.2
- methoxycarbonyl: COC(=O)c1c[nH]c2cc(C=O)ccc12; COC(=O)c1[c][nH]c2cc(C=O)ccc12 + [H]; 120.3
- carboxy: O=Cc1ccc2c(C(=O)O)c[nH]c2c1; O=Cc1ccc2c(C(=O)O)[c][nH]c2c1 + [H]; 120.4
- acetamido: CC(=O)Nc1c[nH]c2cc(C=O)ccc12; CC(=O)Nc1[c][nH]c2cc(C=O)ccc12 + [H]; 120.5
- cyano: N#Cc1c[nH]c2cc(C=O)ccc12; N#Cc1[c][nH]c2cc(C=O)ccc12 + [H]; 120.7
- bromo: O=Cc1ccc2c(Br)c[nH]c2c1; O=Cc1ccc2c(Br)[c][nH]c2c1 + [H]; 120.8
- chloro: O=Cc1ccc2c(Cl)c[nH]c2c1; O=Cc1ccc2c(Cl)[c][nH]c2c1 + [H]; 120.9
- nitro: O=Cc1ccc2c([N+](=O)[O-])c[nH]c2c1; O=Cc1ccc2c([N+](=O)[O-])[c][nH]c2c1 + [H]; 122.0

## Deprotonation enthalpy

substituent: molecule; product; deprotonation enthalpy (kcal/mol)
- bromo: C=CCC(=O)NCBr; C=C[CH-]C(=O)NCBr; 347.5
- acetamido: C=CCC(=O)NCNC(C)=O; C=C[CH-]C(=O)NCNC(C)=O; 351.7
- cyano: C=CCC(=O)NCC#N; C=C[CH-]C(=O)NCC#N; 352.0
- hydroxymethyl: C=CCC(=O)NCCO; C=C[CH-]C(=O)NCCO; 352.2
- chloro: C=CCC(=O)NCCl; C=C[CH-]C(=O)NCCl; 352.5
- mercapto: C=CCC(=O)NCS; C=C[CH-]C(=O)NCS; 353.5
- formyl: C=CCC(=O)NCC=O; C=C[CH-]C(=O)NCC=O; 355.2
- acetyl: C=CCC(=O)NCC(C)=O; C=C[CH-]C(=O)NCC(C)=O; 356.6
- phenyl: C=CCC(=O)NCc1ccccc1; C=C[CH-]C(=O)NCc1ccccc1; 357.1
- benzyl: C=CCC(=O)NCCc1ccccc1; C=C[CH-]C(=O)NCCc1ccccc1; 357.2
- methoxycarbonyl: C=CCC(=O)NCC(=O)OC; C=C[CH-]C(=O)NCC(=O)OC; 357.2
- methylthio: C=CCC(=O)NCSC; C=C[CH-]C(=O)NCSC; 357.6
- vinyl: C=CCNC(=O)CC=C; C=C[CH-]C(=O)NCC=C; 358.8
- aminomethyl: C=CCC(=O)NCCN; C=C[CH-]C(=O)NCCN; 359.1
- tert-butyl: C=CCC(=O)NCC(C)(C)C; C=C[CH-]C(=O)NCC(C)(C)C; 360.0
- methyl: C=CCC(=O)NCC; C=C[CH-]C(=O)NCC; 360.1
- isopropyl: C=CCC(=O)NCC(C)C; C=C[CH-]C(=O)NCC(C)C; 360.5
- H: C=CCC(=O)NC; C=C[CH-]C(=O)NC; 360.7
- ethyl: C=CCC(=O)NCCC; C=C[CH-]C(=O)NCCC; 360.7
- methoxy: C=CCC(=O)NCOC; C=C[CH-]C(=O)NCOC; 361.6